# Computed enthalpies of isomers (isolated molecules, 298.15 K)

## C10H11FO (±0.2 kcal/mol)

isomer: relative enthalpy (kcal/mol)
- FC/C=C\OCc1ccccc1: 1.3
- FC/C=C/OCc1ccccc1: 0.0

## C13H14O2S (±0.3 kcal/mol)

- CS(=O)(=O)/C=C/C=C/C=C/c1ccccc1: 0.0
- CS(=O)(=O)/C=C/C=C\C=C/c1ccccc1: 4.1
- CS(=O)(=O)/C=C/C=C\C=C\c1ccccc1: 1.3
- CS(=O)(=O)/C=C/C=C/C=C\c1ccccc1: 2.5

## C7H13NO2S2 (±0.2 kcal/mol)

- CS[C@@H]1[C@H](C=O)OCS[C@@H]1CN: 0.0
- CS[C@@H]1[C@@H](C=O)OCS[C@@H]1CN: 2.8
- CS[C@@H]1[C@H](C=O)OCS[C@H]1CN: 1.7
- CS[C@H]1[C@H](C=O)OCS[C@@H]1CN: 1.1

## C8H15N (±0.19 kcal/mol)

- CN1[C@@H]2CCCCC[C@H]21: 16.0
- C[N@]1[C@@H]2CCCCC[C@@H]21: 5.8
- C[N@@]1[C@@H]2CCCCC[C@@H]21: 0.0

## C11H11ClO4 (±0.7 kcal/mol)

- COC(=O)[C@@H](O)C(=O)Cc1ccc(Cl)cc1: 15.3
- CC(=O)OCOC(=O)Cc1ccc(Cl)cc1: 0.0
- O=C(O)CCC(=O)[C@@H](O)c1ccc(Cl)cc1: 0.6
- O=C(CCCl)OC(=O)COc1ccccc1: 16.8
- CC(=O)O[C@@H](O)C(=O)Cc1ccc(Cl)cc1: 8.2

## C9H13N5O (±0.2 kcal/mol)

- CN[C@@](O)([C@@H]1CC[C@H]1C#N)n1ccnn1: 0.9
- CN[C@@](O)([C@@H]1CC[C@@H]1C#N)n1ccnn1: 2.7
- CN[C@@](O)([C@H]1CC[C@@H]1C#N)n1ccnn1: 0.0
- CN[C@@](O)([C@H]1CC[C@H]1C#N)n1ccnn1: 1.2

## C12H20BNO4 (±0.3 kcal/mol)

- NC(=O)[C@@H]1CCC[C@](CC(=O)C2CC2)(B(O)O)C1: 0.3
- NC(=O)[C@@H]1CCC[C@@](CC(=O)C2CC2)(B(O)O)C1: 0.0

## C9H17ClOS (±0.2 kcal/mol)

- CC(C)(C)CS[C@@H]1OCC[C@H]1Cl: 0.0
- CC(C)(C)CS[C@@H]1OCC[C@@H]1Cl: 1.8